## Conformers (calculated, gas phase, atoms numbered as in the SMILES, hydrogens last, machine-learned potential, ±0.004 eV)

### C#CC/C=C\C=O

conformer,shape,ΔE (eV)
1,C2-C3-C4-C5 -125°; C4-C5-C6-O7 -179°,0.000
2,C2-C3-C4-C5 179°; C4-C5-C6-O7 1°,0.001

### COc1cncc(CCS)c1

conformer,shape,ΔE (eV)
1,C1-O2-C3-C4 -180°; C6-C7-C8-C9 78°; C7-C8-C9-S10 65°; C8-C9-S10-H21 -65°,0.000
2,C1-O2-C3-C4 -1°; C6-C7-C8-C9 -75°; C7-C8-C9-S10 -66°; C8-C9-S10-H21 63°,0.006
3,C1-O2-C3-C4 -1°; C6-C7-C8-C9 -104°; C7-C8-C9-S10 67°; C8-C9-S10-H21 -61°,0.009
4,C1-O2-C3-C4 179°; C6-C7-C8-C9 -104°; C7-C8-C9-S10 67°; C8-C9-S10-H21 -61°,0.011
5,C1-O2-C3-C4 1°; C6-C7-C8-C9 91°; C7-C8-C9-S10 178°; C8-C9-S10-H21 64°,0.029